Bond strengths, computed (isolated molecules, 298.15 K, from a machine-learned potential, ±2 kJ/mol):

CSN1CCC(C)C1:

bond,radicals formed,bond dissociation enthalpy (kJ/mol)
C-S,methyl radical ([CH3]) + CC1CCN([S])C1,231.9
N-S,C[S] + CC1CC[N]C1,245.4
C-C,CSN1C[CH]CC1 + methyl radical ([CH3]),365.2
C-H,[CH2]SN1CCC(C)C1 + hydrogen atom ([H]),396.6
C-H,CSN1[CH]CC(C)C1 + hydrogen atom ([H]),378.7
C-H,CSN1C[CH]C(C)C1 + hydrogen atom ([H]),408.2
C-H,CSN1CC[C](C)C1 + hydrogen atom ([H]),400.7
C-H,[CH2]C1CCN(SC)C1 + hydrogen atom ([H]),424.5
C-H,CSN1[CH]C(C)CC1 + hydrogen atom ([H]),382.1

CSN1CCC(C=O)C1:

bond,radicals formed,bond dissociation enthalpy (kJ/mol)
C-S,methyl radical ([CH3]) + O=CC1CCN([S])C1,240.9
N-S,C[S] + O=CC1CC[N]C1,247.7
C-C,CSN1C[CH]CC1 + formyl radical ([CH]=O),340.2
C-H,[CH2]SN1CCC(C=O)C1 + hydrogen atom ([H]),396.4
C-H,CSN1[CH]CC(C=O)C1 + hydrogen atom ([H]),379.9
C-H,CSN1C[CH]C(C=O)C1 + hydrogen atom ([H]),409.7
C-H,CSN1CC[C](C=O)C1 + hydrogen atom ([H]),368.8
C-H,CSN1CCC([C]=O)C1 + hydrogen atom ([H]),377.0
C-H,CSN1[CH]C(C=O)CC1 + hydrogen atom ([H]),378.5

CSN1CCC(CO)C1:

bond,radicals formed,bond dissociation enthalpy (kJ/mol)
C-S,methyl radical ([CH3]) + OCC1CCN([S])C1,238.3
N-S,C[S] + OCC1CC[N]C1,250.5
C-C,CSN1C[CH]CC1 + [CH2]O,356.4
C-O,[CH2]C1CCN(SC)C1 + hydroxyl radical ([OH]),398.3
C-H,[CH2]SN1CCC(CO)C1 + hydrogen atom ([H]),394.0
C-H,CSN1[CH]CC(CO)C1 + hydrogen atom ([H]),382.3
C-H,CSN1C[CH]C(CO)C1 + hydrogen atom ([H]),410.9
C-H,CSN1CC[C](CO)C1 + hydrogen atom ([H]),410.6
C-H,CSN1CCC([CH]O)C1 + hydrogen atom ([H]),392.2
O-H,CSN1CCC(C[O])C1 + hydrogen atom ([H]),442.1
C-H,CSN1[CH]C(CO)CC1 + hydrogen atom ([H]),381.8

CSN1CCC(Cl)C1:

bond,radicals formed,bond dissociation enthalpy (kJ/mol)
C-S,methyl radical ([CH3]) + [S]N1CCC(Cl)C1,238.7
N-S,C[S] + ClC1CC[N]C1,246.8
C-Cl,CSN1C[CH]CC1 + chlorine atom ([Cl]),349.1
C-H,[CH2]SN1CCC(Cl)C1 + hydrogen atom ([H]),398.5
C-H,CSN1[CH]CC(Cl)C1 + hydrogen atom ([H]),384.8
C-H,CSN1C[CH]C(Cl)C1 + hydrogen atom ([H]),412.6
C-H,CSN1CC[C](Cl)C1 + hydrogen atom ([H]),404.6
C-H,CSN1[CH]C(Cl)CC1 + hydrogen atom ([H]),363.0